**Calculated vibrations (isolated molecules, harmonic)**

NC(=O)[C@@]12CCOC[C@H]1C[C@H](SCc1nsnc1Cl)CC2, C13H18ClN3O2S2:

Vibrational wavenumbers, cm⁻¹: 13, 23, 35, 51, 66, 76, 124, 155, 162, 182, 212, 221, 263, 270, 283, 321, 331, 343, 349, 368, 386, 403, 434, 453, 461, 469, 497, 536, 539, 566, 590, 617, 648, 686, 704, 714, 745, 775, 781, 786, 823, 832, 844, 845, 887, 902, 917, 920, 937, 992, 1010, 1017, 1051, 1072, 1105, 1114, 1122, 1126, 1143, 1147, 1159, 1169, 1176, 1206, 1238, 1248, 1264, 1270, 1282, 1305, 1317, 1319, 1350, 1356, 1358, 1366, 1377, 1380, 1394, 1402, 1404, 1421, 1429, 1458, 1479, 1490, 1494, 1502, 1517, 1523, 1524, 1628, 1737, 3006, 3013, 3017, 3027, 3031, 3046, 3052, 3067, 3069, 3075, 3091, 3092, 3096, 3116, 3116, 3134, 3520, 3692
Zero-point energy: 821 kJ/mol
Entropy at 298.15 K (vibrations below 60 cm^-1 counted as 60): 599.3 J/(mol K)
Rotational constants (GHz): 0.519, 0.121, 0.117

COCNC(=O)CC(N)=O, C5H10N2O3:

Vibrational wavenumbers, cm⁻¹: 26, 40, 71, 92, 140, 205, 216, 293, 361, 387, 401, 426, 487, 533, 567, 601, 652, 708, 764, 896, 925, 953, 965, 1075, 1111, 1137, 1174, 1183, 1186, 1237, 1257, 1343, 1358, 1379, 1430, 1465, 1481, 1499, 1500, 1515, 1557, 1621, 1735, 1771, 3020, 3066, 3067, 3086, 3141, 3142, 3153, 3546, 3650, 3710
Zero-point energy: 432 kJ/mol
Entropy at 298.15 K (vibrations below 60 cm^-1 counted as 60): 435.3 J/(mol K)
Rotational constants (GHz): 2.484, 0.675, 0.657

C=NOC(=O)CBr, C3H4BrNO2:

Vibrational wavenumbers, cm⁻¹: 57, 113, 140, 157, 258, 419, 530, 546, 606, 765, 792, 840, 910, 987, 1000, 1116, 1190, 1248, 1315, 1426, 1462, 1677, 1832, 3131, 3139, 3220, 3260
Zero-point energy: 192 kJ/mol
Entropy at 298.15 K (vibrations below 60 cm^-1 counted as 60): 371.5 J/(mol K)
Rotational constants (GHz): 2.488, 1.212, 0.879